**Reaction enthalpies from bond strengths, computed (gas phase, 298.15 K, bond dissociation enthalpies in kJ/mol, ±2 kJ/mol)**

C#CCOc1cccc(F)c1 + chloromethane, CCl -> methane, C + C#CCOc1cccc(F)c1Cl: ΔH -3 kJ/mol
  broken: H-C in C#CCOc1cccc(F)c1 483, C-Cl in chloromethane, CCl 350
  formed: H-C in methane, C 438, C-Cl in C#CCOc1cccc(F)c1Cl 398